# Bond lengths and angles (calculated, gas phase, atoms numbered as in the SMILES, hydrogens last)

## CNc1cnc(C(=O)[C@@]2(B(O)O)CC[C@]2(O)OC)cc1C

{"bond": "C1-N2", "length_angstrom": 1.447}
{"bond": "N2-C3", "length_angstrom": 1.373}
{"bond": "C3:C4", "length_angstrom": 1.401}
{"bond": "C4:N5", "length_angstrom": 1.331}
{"bond": "N5:C6", "length_angstrom": 1.335}
{"bond": "C6-C7", "length_angstrom": 1.495}
{"bond": "C7=O8", "length_angstrom": 1.224}
{"bond": "C7-C9", "length_angstrom": 1.499}
{"bond": "C9-B10", "length_angstrom": 1.623}
{"bond": "B10-O11", "length_angstrom": 1.352}
{"bond": "B10-O12", "length_angstrom": 1.350}
{"bond": "C9-C13", "length_angstrom": 1.570}
{"bond": "C13-C14", "length_angstrom": 1.542}
{"bond": "C14-C15", "length_angstrom": 1.534}
{"bond": "C15-O16", "length_angstrom": 1.392}
{"bond": "C15-O17", "length_angstrom": 1.406}
{"bond": "O17-C18", "length_angstrom": 1.421}
{"bond": "C6:C19", "length_angstrom": 1.395}
{"bond": "C19:C20", "length_angstrom": 1.381}
{"bond": "C20-C21", "length_angstrom": 1.497}
{"bond": "C20:C3", "length_angstrom": 1.410}
{"bond": "C15-C9", "length_angstrom": 1.561}

{"angle": "C1-N2-C3", "value_degrees": 121.3}
{"angle": "N2-C3-C4", "value_degrees": 121.6}
{"angle": "N2-C3-C20", "value_degrees": 120.3}
{"angle": "C4-C3-C20", "value_degrees": 118.0}
{"angle": "C3-C4-N5", "value_degrees": 123.4}
{"angle": "C4-N5-C6", "value_degrees": 118.6}
{"angle": "N5-C6-C7", "value_degrees": 118.9}
{"angle": "N5-C6-C19", "value_degrees": 122.0}
{"angle": "C7-C6-C19", "value_degrees": 119.2}
{"angle": "C6-C7-O8", "value_degrees": 118.8}
{"angle": "C6-C7-C9", "value_degrees": 119.8}
{"angle": "O8-C7-C9", "value_degrees": 121.4}
{"angle": "C7-C9-B10", "value_degrees": 111.6}
{"angle": "C7-C9-C13", "value_degrees": 116.6}

## CNc1cnc(C(=O)CC(=O)c2cc3snnc3nn2)nn1

{"bond": "C1-N2", "length_angstrom": 1.449}
{"bond": "N2-C3", "length_angstrom": 1.349}
{"bond": "C3:C4", "length_angstrom": 1.422}
{"bond": "C4:N5", "length_angstrom": 1.302}
{"bond": "N5:C6", "length_angstrom": 1.355}
{"bond": "C6-C7", "length_angstrom": 1.497}
{"bond": "C7=O8", "length_angstrom": 1.209}
{"bond": "C7-C9", "length_angstrom": 1.515}
{"bond": "C9-C10", "length_angstrom": 1.505}
{"bond": "C10=O11", "length_angstrom": 1.210}
{"bond": "C10-C12", "length_angstrom": 1.504}
{"bond": "C12:C13", "length_angstrom": 1.385}
{"bond": "C13:C14", "length_angstrom": 1.386}
{"bond": "C14:S15", "length_angstrom": 1.700}
{"bond": "S15:N16", "length_angstrom": 1.743}
{"bond": "N16:N17", "length_angstrom": 1.259}
{"bond": "N17:C18", "length_angstrom": 1.389}
{"bond": "C18:N19", "length_angstrom": 1.334}
{"bond": "N19:N20", "length_angstrom": 1.313}
{"bond": "C6:N21", "length_angstrom": 1.318}
{"bond": "N21:N22", "length_angstrom": 1.337}
{"bond": "N22:C3", "length_angstrom": 1.331}
{"bond": "N20:C12", "length_angstrom": 1.350}
{"bond": "C18:C14", "length_angstrom": 1.406}

{"angle": "C1-N2-C3", "value_degrees": 121.8}
{"angle": "N2-C3-C4", "value_degrees": 121.1}
{"angle": "N2-C3-N22", "value_degrees": 118.1}
{"angle": "C4-C3-N22", "value_degrees": 120.8}
{"angle": "C3-C4-N5", "value_degrees": 121.1}
{"angle": "C4-N5-C6", "value_degrees": 114.9}
{"angle": "N5-C6-C7", "value_degrees": 117.5}
{"angle": "N5-C6-N21", "value_degrees": 126.0}
{"angle": "C7-C6-N21", "value_degrees": 116.5}
{"angle": "C6-C7-O8", "value_degrees": 121.3}
{"angle": "C6-C7-C9", "value_degrees": 117.1}
{"angle": "O8-C7-C9", "value_degrees": 121.6}
{"angle": "C7-C9-C10", "value_degrees": 109.7}
{"angle": "C9-C10-O11", "value_degrees": 123.3}

## CNc1cnc(C(=O)OC)c2cc(Br)cc(S(N)(=O)=O)c12

{"bond": "C1-N2", "length_angstrom": 1.453}
{"bond": "N2-C3", "length_angstrom": 1.388}
{"bond": "C3:C4", "length_angstrom": 1.386}
{"bond": "C4:N5", "length_angstrom": 1.341}
{"bond": "N5:C6", "length_angstrom": 1.311}
{"bond": "C6-C7", "length_angstrom": 1.501}
{"bond": "C7=O8", "length_angstrom": 1.209}
{"bond": "C7-O9", "length_angstrom": 1.331}
{"bond": "O9-C10", "length_angstrom": 1.432}
{"bond": "C6:C11", "length_angstrom": 1.427}
{"bond": "C11:C12", "length_angstrom": 1.419}
{"bond": "C12:C13", "length_angstrom": 1.362}
{"bond": "C13-Br14", "length_angstrom": 1.882}
{"bond": "C13:C15", "length_angstrom": 1.403}
{"bond": "C15:C16", "length_angstrom": 1.375}
{"bond": "C16-S17", "length_angstrom": 1.790}
{"bond": "S17-N18", "length_angstrom": 1.625}
{"bond": "S17=O19", "length_angstrom": 1.432}
{"bond": "S17=O20", "length_angstrom": 1.423}
{"bond": "C16:C21", "length_angstrom": 1.441}
{"bond": "C21:C3", "length_angstrom": 1.439}
{"bond": "C21:C11", "length_angstrom": 1.429}

{"angle": "C1-N2-C3", "value_degrees": 119.4}
{"angle": "N2-C3-C4", "value_degrees": 119.6}
{"angle": "N2-C3-C21", "value_degrees": 122.3}
{"angle": "C4-C3-C21", "value_degrees": 118.1}
{"angle": "C3-C4-N5", "value_degrees": 125.1}
{"angle": "C4-N5-C6", "value_degrees": 118.3}
{"angle": "N5-C6-C7", "value_degrees": 115.1}
{"angle": "N5-C6-C11", "value_degrees": 123.1}
{"angle": "C7-C6-C11", "value_degrees": 121.8}
{"angle": "C6-C7-O8", "value_degrees": 124.7}
{"angle": "C6-C7-O9", "value_degrees": 111.6}
{"angle": "O8-C7-O9", "value_degrees": 123.7}
{"angle": "C7-O9-C10", "value_degrees": 114.2}
{"angle": "C6-C11-C12", "value_degrees": 120.1}